## Effects of one substituent (computed, isolated molecules, 298.15 K, ±0.5 kcal/mol)

### Bond dissociation enthalpy

substituent: molecule, product, bond dissociation enthalpy (kcal/mol)
- silyl: O=Cc1cc([SiH3])[nH]n1, O=Cc1[c]c([SiH3])[nH]n1 + [H], 121.5
- cyclopropyl: O=Cc1cc(C2CC2)[nH]n1, O=Cc1[c]c(C2CC2)[nH]n1 + [H], 121.7
- 4-aminophenyl: Nc1ccc(-c2cc(C=O)n[nH]2)cc1, Nc1ccc(-c2[c]c(C=O)n[nH]2)cc1 + [H], 121.8
- H: O=Cc1cc[nH]n1, O=Cc1[c]c[nH]n1 + [H], 122.2
- oxiranyl: O=Cc1cc(C2CO2)[nH]n1, O=Cc1[c]c(C2CO2)[nH]n1 + [H], 122.2
- acetamido: CC(=O)Nc1cc(C=O)n[nH]1, CC(=O)Nc1[c]c(C=O)n[nH]1 + [H], 122.3
- 2-furyl: O=Cc1cc(-c2ccco2)[nH]n1, O=Cc1[c]c(-c2ccco2)[nH]n1 + [H], 122.3
- methoxy: COc1cc(C=O)n[nH]1, COc1[c]c(C=O)n[nH]1 + [H], 122.4
- hydroxy: O=Cc1cc(O)[nH]n1, O=Cc1[c]c(O)[nH]n1 + [H], 122.6
- trifluoromethyl: O=Cc1cc(C(F)(F)F)[nH]n1, O=Cc1[c]c(C(F)(F)F)[nH]n1 + [H], 123.1
- bromo: O=Cc1cc(Br)[nH]n1, O=Cc1[c]c(Br)[nH]n1 + [H], 123.1

- vinyl: C=CC(C)(C)CCl, C=C[C](C)C + [CH2]Cl, 72.0
- formyl: CC(C)(C=O)CCl, C[C](C)C=O + [CH2]Cl, 74.6
- phenyl: CC(C)(CCl)c1ccccc1, C[C](C)c1ccccc1 + [CH2]Cl, 74.8
- ethynyl: C#CC(C)(C)CCl, C#C[C](C)C + [CH2]Cl, 75.3
- acetyl: CC(=O)C(C)(C)CCl, C[C](C)C(C)=O + [CH2]Cl, 76.4
- cyano: CC(C)(C#N)CCl, C[C](C)C#N + [CH2]Cl, 77.1
- carboxy: CC(C)(CCl)C(=O)O, C[C](C)C(=O)O + [CH2]Cl, 77.8
- methoxycarbonyl: COC(=O)C(C)(C)CCl, COC(=O)[C](C)C + [CH2]Cl, 78.8
- dimethylamino: CN(C)C(C)(C)CCl, C[C](C)N(C)C + [CH2]Cl, 78.8
- carbamoyl: CC(C)(CCl)C(N)=O, C[C](C)C(N)=O + [CH2]Cl, 80.0
- nitro: CC(C)(CCl)[N+](=O)[O-], C[C](C)[N+](=O)[O-] + [CH2]Cl, 80.9
- methylthio: CSC(C)(C)CCl, CS[C](C)C + [CH2]Cl, 81.8
- amino: CC(C)(N)CCl, C[C](C)N + [CH2]Cl, 82.2
- mercapto: CC(C)(S)CCl, C[C](C)S + [CH2]Cl, 82.8
- tert-butyl: CC(C)(C)C(C)(C)CCl, C[C](C)C(C)(C)C + [CH2]Cl, 83.2
- methoxy: COC(C)(C)CCl, CO[C](C)C + [CH2]Cl, 83.9
- cyclopropyl: CC(C)(CCl)C1CC1, C[C](C)C1CC1 + [CH2]Cl, 84.4
- methylsulfonyl: CC(C)(CCl)S(C)(=O)=O, C[C](C)S(C)(=O)=O + [CH2]Cl, 84.5
- acetamido: CC(=O)NC(C)(C)CCl, C[C](C)NC(C)=O + [CH2]Cl, 84.5
- isopropyl: CC(C)C(C)(C)CCl, C[C](C)C(C)C + [CH2]Cl, 85.4
- chloro: CC(C)(Cl)CCl, C[C](C)Cl + [CH2]Cl, 85.9
- hydroxy: CC(C)(O)CCl, C[C](C)O + [CH2]Cl, 86.0
- trifluoromethyl: CC(C)(CCl)C(F)(F)F, C[C](C)C(F)(F)F + [CH2]Cl, 86.1
- ethyl: CCC(C)(C)CCl, CC[C](C)C + [CH2]Cl, 86.6
- methyl: CC(C)(C)CCl, C[C](C)C + [CH2]Cl, 86.7
- bromo: CC(C)(Br)CCl, C[C](C)Br + [CH2]Cl, 86.9
- acetoxy: CC(=O)OC(C)(C)CCl, C[C](C)OC(C)=O + [CH2]Cl, 87.1
- benzyl: CC(C)(CCl)Cc1ccccc1, C[C](C)Cc1ccccc1 + [CH2]Cl, 87.2
- hydroxymethyl: CC(C)(CO)CCl, C[C](C)CO + [CH2]Cl, 87.5
- H: CC(C)CCl, C[CH]C + [CH2]Cl, 87.5
- aminomethyl: CC(C)(CN)CCl, C[C](C)CN + [CH2]Cl, 87.9
- fluoro: CC(C)(F)CCl, C[C](C)F + [CH2]Cl, 88.3

### Deprotonation enthalpy

substituent: molecule, product, deprotonation enthalpy (kcal/mol)
- nitro: O=[N+]([O-])c1cccc(NCF)c1, O=[N+]([O-])c1cccc([N-]CF)c1, 345.3
- cyano: N#Cc1cccc(NCF)c1, N#Cc1cccc([N-]CF)c1, 345.7
- methylsulfonyl: CS(=O)(=O)c1cccc(NCF)c1, CS(=O)(=O)c1cccc([N-]CF)c1, 345.9
- trifluoromethyl: FCNc1cccc(C(F)(F)F)c1, FC[N-]c1cccc(C(F)(F)F)c1, 349.0
- formyl: O=Cc1cccc(NCF)c1, O=Cc1cccc([N-]CF)c1, 349.2
- bromo: FCNc1cccc(Br)c1, FC[N-]c1cccc(Br)c1, 350.6
- carbamoyl: NC(=O)c1cccc(NCF)c1, NC(=O)c1cccc([N-]CF)c1, 350.7
- acetyl: CC(=O)c1cccc(NCF)c1, CC(=O)c1cccc([N-]CF)c1, 351.0
- acetoxy: CC(=O)Oc1cccc(NCF)c1, CC(=O)Oc1cccc([N-]CF)c1, 351.2
- chloro: FCNc1cccc(Cl)c1, FC[N-]c1cccc(Cl)c1, 351.3
- carboxy: O=C(O)c1cccc(NCF)c1, O=C(O)c1cccc([N-]CF)c1, 351.4
- acetamido: CC(=O)Nc1cccc(NCF)c1, CC(=O)Nc1cccc([N-]CF)c1, 352.1
- methoxycarbonyl: COC(=O)c1cccc(NCF)c1, COC(=O)c1cccc([N-]CF)c1, 352.8
- fluoro: FCNc1cccc(F)c1, FC[N-]c1cccc(F)c1, 352.8
- mercapto: FCNc1cccc(S)c1, FC[N-]c1cccc(S)c1, 353.0
- ethynyl: C#Cc1cccc(NCF)c1, C#Cc1cccc([N-]CF)c1, 353.2
- methylthio: CSc1cccc(NCF)c1, CSc1cccc([N-]CF)c1, 353.4
- hydroxymethyl: OCc1cccc(NCF)c1, OCc1cccc([N-]CF)c1, 353.8
- phenyl: FCNc1cccc(-c2ccccc2)c1, FC[N-]c1cccc(-c2ccccc2)c1, 354.6
- aminomethyl: NCc1cccc(NCF)c1, NCc1cccc([N-]CF)c1, 355.1
- hydroxy: Oc1cccc(NCF)c1, Oc1cccc([N-]CF)c1, 355.3
- vinyl: C=Cc1cccc(NCF)c1, C=Cc1cccc([N-]CF)c1, 355.3
- benzyl: FCNc1cccc(Cc2ccccc2)c1, FC[N-]c1cccc(Cc2ccccc2)c1, 355.5
- methoxy: COc1cccc(NCF)c1, COc1cccc([N-]CF)c1, 356.5
- tert-butyl: CC(C)(C)c1cccc(NCF)c1, CC(C)(C)c1cccc([N-]CF)c1, 357.2
- isopropyl: CC(C)c1cccc(NCF)c1, CC(C)c1cccc([N-]CF)c1, 357.3
- cyclopropyl: FCNc1cccc(C2CC2)c1, FC[N-]c1cccc(C2CC2)c1, 357.4
- H: FCNc1ccccc1, FC[N-]c1ccccc1, 357.6
- ethyl: CCc1cccc(NCF)c1, CCc1cccc([N-]CF)c1, 357.7
- methyl: Cc1cccc(NCF)c1, Cc1cccc([N-]CF)c1, 358.1
- dimethylamino: CN(C)c1cccc(NCF)c1, CN(C)c1cccc([N-]CF)c1, 358.5
- amino: Nc1cccc(NCF)c1, Nc1cccc([N-]CF)c1, 358.5